Calculated proton affinities (gas phase, 298.15 K, ±2 kJ/mol)

CSCOC(=O)C(O)C(C)C:

ion formed: atom, proton affinity (kJ/mol)
CSCOC(=[OH+])C(O)C(C)C: O, 864
C[SH+]COC(=O)C(O)C(C)C: S, 812
CSC[OH+]C(=O)C(O)C(C)C: O, 789

Oc1ncc(Br)cn1:

Oc1ncc(Br)c[nH+]1: N, 879
[OH2+]c1ncc(Br)cn1: O, 718

NNCSC1CCCO1:

N[NH2+]CSC1CCCO1: N, 949
[NH3+]NCSC1CCCO1: N, 943
NNC[SH+]C1CCCO1: S, 866

CN(C)C1CCCCN1:

C[NH+](C)C1CCCCN1: N, 972
CN(C)C1CCCC[NH2+]1: N, 972